Calculated reaction enthalpies from bond strengths (gas phase, 298.15 K, bond dissociation enthalpies in kJ/mol, machine-learned potential, ±2 kJ/mol):

CC(F)C(F)F + ClCl -> FC(F)Cl + CC(F)Cl: ΔH -84.2 kJ/mol
  broken: C-C in CC(F)C(F)F 392.4, Cl-Cl in ClCl 242.0
  formed: C-Cl in FC(F)Cl 360.9, C-Cl in CC(F)Cl 357.7

CC(=O)c1csc(S(C)(=O)=O)n1 + Cl -> CS(=O)(=O)c1nc(Cl)cs1 + CC=O: ΔH 80.1 kJ/mol
  broken: C-C in CC(=O)c1csc(S(C)(=O)=O)n1 422.7, Cl-H in Cl 431.1
  formed: C-Cl in CS(=O)(=O)c1nc(Cl)cs1 400.8, C-H in CC=O 372.9